## Computed geometry and vibrations of CC(C)(C)C/C=C\CC(F)(F)F, C9H15F3 (gas phase, Å, at the energy minimum)

27
CC(C)(C)C/C=C\CC(F)(F)F
C -0.311 -0.227 1.596
C 0.838 -0.943 0.892
C 2.171 -0.392 1.395
C 0.766 -2.437 1.197
C 0.718 -0.765 -0.635
C 0.842 0.648 -1.115
C -0.119 1.422 -1.627
C -1.550 1.029 -1.834
C -2.508 2.014 -1.216
F -2.350 2.112 0.109
F -2.355 3.245 -1.723
F -3.778 1.652 -1.437
H -0.300 0.843 1.388
H -1.275 -0.622 1.271
H -0.239 -0.365 2.675
H 2.276 -0.583 2.463
H 2.242 0.684 1.242
H 3.009 -0.869 0.883
H 0.839 -2.615 2.271
H -0.178 -2.860 0.849
H 1.580 -2.975 0.709
H 1.509 -1.358 -1.105
H -0.229 -1.203 -0.956
H 1.832 1.085 -1.045
H 0.140 2.425 -1.943
H -1.778 0.056 -1.407
H -1.794 0.999 -2.897

Frequencies (harmonic, cm-1): 18, 46, 51, 86, 143, 198, 225, 234, 279, 285, 322, 336, 363, 374, 398, 410, 418, 522, 534, 543, 582, 662, 721, 784, 860, 906, 926, 947, 951, 954, 960, 990, 1013, 1046, 1059, 1095, 1143, 1178, 1207, 1237, 1279, 1285, 1291, 1315, 1328, 1344, 1383, 1402, 1404, 1430, 1451, 1474, 1487, 1488, 1492, 1495, 1513, 1515, 1524, 1716, 3020, 3022, 3025, 3030, 3063, 3075, 3096, 3099, 3100, 3104, 3109, 3119, 3138, 3152, 3175
Zero-point energy: 6.196 eV
Entropy at 298.15 K (vibrations below 60 cm^-1 counted as 60): 477.2 J/(mol K)
Rotational constants (GHz): 1.789, 0.426, 0.402